Calculated electron affinities of radicals (isolated molecules, 298.15 K, ±0.4 kcal/mol)

radical,anion,electron affinity (kcal/mol)
C=C[S],C=C[S-],49.8
[CH2]C(=O)C=CC#CC,[CH2-]C(=O)C=CC#CC,49.6
CC#CC=CC[O],CC#CC=CC[O-],49.8